**Bond lengths and angles, computed (isolated molecules, atoms numbered as in the SMILES, hydrogens last)**

**S[C@@H]1C[C@@H](C2CC2)CO1**

bond: length (Å)
S1-C2: 1.827
C2-C3: 1.542
C3-C4: 1.541
C4-C5: 1.506
C5-C6: 1.500
C6-C7: 1.508
C4-C8: 1.525
C8-O9: 1.425
O9-C2: 1.408
C7-C5: 1.500
S1-H10: 1.338
C2-H11: 1.085
C3-H12: 1.088
C3-H13: 1.089
C4-H14: 1.092
C5-H15: 1.083
C6-H16: 1.079
C6-H17: 1.081
C7-H18: 1.081
C7-H19: 1.079
C8-H20: 1.094
C8-H21: 1.087

angle: value (degrees)
S1-C2-C3: 108.2
S1-C2-O9: 112.6
C3-C2-O9: 106.8
C2-C3-C4: 103.8
C3-C4-C5: 112.1
C3-C4-C8: 101.4
C5-C4-C8: 111.5
C4-C5-C6: 119.2
C4-C5-C7: 119.5
C6-C5-C7: 60.4
C5-C6-C7: 59.8
C6-C7-C5: 59.8
C4-C8-O9: 103.9
C8-O9-C2: 106.5

**S[C@@H]1C[C@H](C2CC2)CO1**

bond: length (Å)
S1-C2: 1.827
C2-C3: 1.541
C3-C4: 1.538
C4-C5: 1.500
C5-C6: 1.501
C6-C7: 1.505
C4-C8: 1.523
C8-O9: 1.422
O9-C2: 1.409
C7-C5: 1.502
S1-H10: 1.338
C2-H11: 1.085
C3-H12: 1.091
C3-H13: 1.087
C4-H14: 1.093
C5-H15: 1.084
C6-H16: 1.080
C6-H17: 1.079
C7-H18: 1.080
C7-H19: 1.079
C8-H20: 1.086
C8-H21: 1.096

angle: value (degrees)
S1-C2-C3: 108.1
S1-C2-O9: 112.6
C3-C2-O9: 106.9
C2-C3-C4: 103.9
C3-C4-C5: 114.3
C3-C4-C8: 101.5
C5-C4-C8: 114.2
C4-C5-C6: 119.7
C4-C5-C7: 119.6
C6-C5-C7: 60.1
C5-C6-C7: 60.0
C6-C7-C5: 59.9
C4-C8-O9: 104.2
C8-O9-C2: 106.7

**S[C@@H]1C[C@@H](Cc2ccccc2)CO1**

bond: length (Å)
S1-C2: 1.827
C2-C3: 1.543
C3-C4: 1.538
C4-C5: 1.534
C5-C6: 1.503
C6:C7: 1.396
C7:C8: 1.389
C8:C9: 1.392
C9:C10: 1.390
C10:C11: 1.392
C4-C12: 1.524
C12-O13: 1.426
O13-C2: 1.407
C11:C6: 1.394
S1-H14: 1.338
C2-H15: 1.085
C3-H16: 1.089
C3-H17: 1.089
C4-H18: 1.090
C5-H19: 1.092
C5-H20: 1.092
C7-H21: 1.083
C8-H22: 1.081
C9-H23: 1.081
C10-H24: 1.081
C11-H25: 1.083
C12-H26: 1.094
C12-H27: 1.087

angle: value (degrees)
S1-C2-C3: 108.1
S1-C2-O13: 112.7
C3-C2-O13: 106.7
C2-C3-C4: 103.8
C3-C4-C5: 111.2
C3-C4-C12: 101.3
C5-C4-C12: 111.9
C4-C5-C6: 113.0
C5-C6-C7: 120.4
C5-C6-C11: 121.1
C7-C6-C11: 118.5
C6-C7-C8: 120.9
C7-C8-C9: 120.1
C8-C9-C10: 119.6

**S[C@@H]1C[C@H](Cc2ccccc2)CO1**

bond: length (Å)
S1-C2: 1.828
C2-C3: 1.541
C3-C4: 1.538
C4-C5: 1.526
C5-C6: 1.505
C6:C7: 1.393
C7:C8: 1.392
C8:C9: 1.390
C9:C10: 1.392
C10:C11: 1.389
C4-C12: 1.524
C12-O13: 1.422
O13-C2: 1.407
C11:C6: 1.396
S1-H14: 1.338
C2-H15: 1.085
C3-H16: 1.088
C3-H17: 1.091
C4-H18: 1.092
C5-H19: 1.093
C5-H20: 1.092
C7-H21: 1.083
C8-H22: 1.081
C9-H23: 1.081
C10-H24: 1.081
C11-H25: 1.083
C12-H26: 1.086
C12-H27: 1.096

angle: value (degrees)
S1-C2-C3: 108.0
S1-C2-O13: 112.7
C3-C2-O13: 106.8
C2-C3-C4: 104.0
C3-C4-C5: 113.8
C3-C4-C12: 102.0
C5-C4-C12: 113.9
C4-C5-C6: 112.3
C5-C6-C7: 121.1
C5-C6-C11: 120.4
C7-C6-C11: 118.5
C6-C7-C8: 120.9
C7-C8-C9: 120.1
C8-C9-C10: 119.6